Computed reaction thermochemistry (gas phase, 298.15 K, ±2 kJ/mol):

reaction: type | reaction enthalpy (kJ/mol)
C#CCC=NC(=O)CCl + Cl → C#CCC=NC(C)=O + ClCl: reverse of the chlorination of a saturated carbon | 100.2
C#CC(Cl)C=NC(C)=O + Cl → C#CCC=NC(C)=O + ClCl: reverse of the chlorination of a saturated carbon | 102.2
C#CCC=NC=O + CC → C#CCC=NC(C)=O + C: reverse of the exchange of groups with methane | -44.3
C#CCCNC(C)=O → C#CCC=NC(C)=O + [H][H]: reverse of the hydrogenation of the C=N bond | 146.5